# Computed isomers (isolated molecules, 298.15 K)

## C9H11N5O2S (±0.03 eV)

isomer: ΔH relative to the lowest isomer listed (eV)
CCc1ncc(S(=O)(=O)Nc2cn[nH]c2)cn1: 0.000
CC(=O)N[C@@H](CCc1nnon1)c1cnsc1: 1.102
Cc1nn[nH]c1C[C@@H](O)c1ncc(/C=N/O)s1: 1.236
CN[C@@H](S[C@H]1CCc2ocnc21)c1nnon1: 2.652
Cc1nncnc1/C(=N/[C@@H]1CCSC1)[N+](=O)[O-]: 3.337

## C13H23FO2SSi (±0.012 eV)

C[Si](C)(C)[C@@H]1[C@@H](F)CC[C@@]2(C(=O)O)CCCS[C@@H]12: 0.000
C[Si](C)(C)[C@@H]1[C@@H](F)CC[C@]2(C(=O)O)CCCS[C@@H]12: 0.056
C[Si](C)(C)[C@@H]1[C@H](F)CC[C@@]2(C(=O)O)CCCS[C@@H]12: 0.127
C[Si](C)(C)[C@@H]1[C@H](F)CC[C@@]2(C(=O)O)CCCS[C@H]12: 0.197

## C12H19N7O4S (±0.015 eV)

NS(=O)(=O)/C(=N/O)[C@@]12CCC[C@@H]1C[C@@H](NC(=O)n1ccnn1)CN2: 0.000
NS(=O)(=O)/C(=N\O)[C@@]12CCC[C@@H]1C[C@@H](NC(=O)n1ccnn1)CN2: 0.055
NS(=O)(=O)/C(=N/O)[C@@]12CCC[C@@H]1C[C@H](NC(=O)n1ccnn1)CN2: 0.254
NS(=O)(=O)/C(=N/O)[C@@]12CCC[C@H]1C[C@H](NC(=O)n1ccnn1)CN2: 0.397

## C10H8N2O3 (±0.03 eV)

O=[N+]([O-])c1ccc2ccc(CO)nc2c1: 0.000
C#CCNC(=O)c1cccc([N+](=O)[O-])c1: 1.584

## C12H14O3 (±0.011 eV)

CC(=O)C/C=C\[C@@H](O)Oc1ccccc1: 0.000
CC(=O)C/C=C/[C@@H](O)Oc1ccccc1: 0.077

## C11H7BF3N3O3S (±0.014 eV)

C#COB(OC/C=N/c1ccsc1)c1onnc1C(F)(F)F: 0.000
C#COB(OC/C=N\c1ccsc1)c1onnc1C(F)(F)F: 0.076

## C7H7FO2S (±0.02 eV)

CS(=O)(=O)c1cccc(F)c1: 0.000
CS(=O)(=O)c1ccccc1F: 0.095
C#CS[C@@H]1C[C@@]1(F)C(=O)OC: 2.535

## C14H23NO (±0.011 eV)

C#C[C@@H]1C[C@@H]2C[C@H](N(C)C)[C@H](C)C[C@H]2CO1: 0.000
C#C[C@@H]1C[C@@H]2C[C@@H](N(C)C)[C@H](C)C[C@@H]2CO1: 0.006
C#C[C@@H]1C[C@@H]2C[C@@H](N(C)C)[C@@H](C)C[C@@H]2CO1: 0.085
C#C[C@@H]1C[C@H]2C[C@@H](N(C)C)[C@@H](C)C[C@H]2CO1: 0.364